Electron affinities of radicals (computed, gas phase, 298.15 K, ±0.5 kcal/mol):

{"radical": "NCCC(O)[CH]C=O", "anion": "NCCC(O)[CH-]C=O", "electron_affinity_kcal_per_mol": 52.3}
{"radical": "NCCC([O])CC=O", "anion": "NCCC([O-])CC=O", "electron_affinity_kcal_per_mol": 57.1}
{"radical": "[O]CCn1cncn1", "anion": "[O-]CCn1cncn1", "electron_affinity_kcal_per_mol": 60.7}